Bond strengths, computed (gas phase, 298.15 K, some bonds left out, from a machine-learned potential, ±0.4 kcal/mol)

**CC(C)c1conn1**

bond	radicals formed	bond dissociation enthalpy (kcal/mol)
C-C	methyl radical ([CH3]) + C[CH]c1conn1	79.1
C-H	C[C](C)c1conn1 + hydrogen atom ([H])	87.4
C-H	[CH2]C(C)c1conn1 + hydrogen atom ([H])	102.1
C-C	isopropyl radical (C[CH]C) + [c]1conn1	112.1

**C#CCC=S**

bond	radicals formed	bond dissociation enthalpy (kcal/mol)
C-C	C#C[CH2] + [CH]=S	72.3
C-H	C#C[CH]C=S + hydrogen atom ([H])	74.1
C-H	C#CC[C]=S + hydrogen atom ([H])	93.2
C-C	[C]#C + [CH2]C=S	103.6
C-H	[C]#CCC=S + hydrogen atom ([H])	133.7